**Vibrations, computed (isolated molecules, harmonic)**

C[Si](C)(C)OB(O)c1ccc(CN)cn1, C9H17BN2O2Si:

Frequencies (harmonic, cm-1): 22, 35, 41, 51, 86, 94, 123, 142, 162, 164, 177, 187, 199, 205, 250, 252, 275, 286, 312, 408, 410, 430, 489, 590, 621, 649, 654, 677, 678, 700, 706, 731, 774, 775, 779, 787, 833, 846, 872, 874, 879, 901, 951, 1002, 1014, 1044, 1074, 1095, 1137, 1160, 1180, 1236, 1264, 1289, 1290, 1295, 1305, 1317, 1361, 1409, 1436, 1450, 1454, 1461, 1462, 1469, 1469, 1481, 1513, 1525, 1604, 1644, 1661, 2996, 3029, 3030, 3031, 3057, 3111, 3111, 3114, 3118, 3122, 3123, 3151, 3193, 3207, 3505, 3595, 3739
Zero-point energy: 163.6 kcal/mol
Entropy at 298.15 K (vibrations below 60 cm^-1 counted as 60): 574.7 J/(mol K)
Rotational constants (GHz): 1.394, 0.207, 0.192

CS[C@@](F)(C[C@H](O)N(C)C)C(=O)c1onnc1[N+](=O)[O-], C9H13FN4O5S:

Frequencies (harmonic, cm-1): 22, 41, 51, 77, 83, 92, 110, 121, 132, 151, 168, 185, 201, 206, 229, 234, 240, 242, 269, 277, 292, 295, 339, 349, 369, 398, 425, 457, 528, 537, 550, 559, 599, 635, 673, 699, 731, 738, 774, 783, 836, 866, 912, 978, 987, 995, 999, 1015, 1049, 1074, 1091, 1112, 1123, 1154, 1194, 1218, 1232, 1245, 1274, 1307, 1321, 1345, 1348, 1366, 1402, 1429, 1439, 1447, 1464, 1472, 1476, 1483, 1484, 1493, 1507, 1510, 1524, 1595, 1628, 1759, 2964, 3010, 3056, 3071, 3077, 3083, 3102, 3124, 3137, 3148, 3161, 3163, 3842
Zero-point energy: 151.5 kcal/mol
Entropy at 298.15 K (vibrations below 60 cm^-1 counted as 60): 621.3 J/(mol K)
Rotational constants (GHz): 0.479, 0.274, 0.209